Reaction energies, computed (gas phase, 298.15 K, machine-learned potential, ±0.6 kcal/mol)

reaction: heat of reaction (kcal/mol), ΔG (kcal/mol)
O=P(O)(O)OCCCCCc1ccccc1 + C ⇌ CCCCCc1ccccc1 + COP(=O)(O)O: 9.8, 4.7
O=P(O)(O)OCCCCCc1ccccc1 + ClCl ⇌ O=P(O)(O)OCCCCC(Cl)c1ccccc1 + Cl: -28.7, -28.7
O=S(=O)(O)OCCCCBr + C ⇌ CBr + CCCCOS(=O)(=O)O: 5.7, 2.8
O=S(=O)(O)OCCCCBr + ClCl ⇌ O=S(=O)(O)OCC(Cl)CCBr + Cl: -28.1, -28.2
O=[N+]([O-])CCCCBr + 3 [H][H] ⇌ NCCCCBr + 2 O: -102.2, -99.0
O=[N+]([O-])CCCCBr + C ⇌ CCCCBr + C[N+](=O)[O-]: 5.3, 2.0
O=[N+]([O-])CCCCC1CC1 + C ⇌ CCC1CC1 + CCC[N+](=O)[O-]: 2.9, 0.3
O=[N+]([O-])CCCCC1CC1 + [H][H] ⇌ CCCCCCC[N+](=O)[O-]: -35.8, -28.3
O=[N+]([O-])CCCCCc1ccccc1 + C ⇌ CCCCCc1ccccc1 + C[N+](=O)[O-]: 5.6, 1.8
O=[N+]([O-])CCCCCc1ccccc1 + C ⇌ CCCCC[N+](=O)[O-] + Cc1ccccc1: 3.2, -0.9
O=[N+]([O-])CCCCCl + ClCl ⇌ O=[N+]([O-])CC(Cl)CCCl + Cl: -27.9, -27.5
O=[N+]([O-])CCCCCl + O ⇌ O=[N+]([O-])CCCCO + Cl: 5.9, 6.9